# Isomers (computed, gas phase, 298.15 K, machine-learned potential, ±0.01 eV)

## C12H15N

isomer	ΔH relative to the lowest isomer listed (eV)
C/N=C(/CC1CC1)c1ccccc1	0.000
C/N=C(\CC1CC1)c1ccccc1	0.012

## C10H11NO2

isomer	ΔH relative to the lowest isomer listed (eV)
CC(=O)N[C@H]1O[C@@H]1c1ccccc1	0.042
CC(=O)N[C@H]1O[C@H]1c1ccccc1	0.000

## C5H9N

isomer	ΔH relative to the lowest isomer listed (eV)
C1CC1[C@H]1CN1	1.982
CC[C@H](C)C#N	0.000
C1C[C@H]2C[C@H]2N1	1.156